Conformers, calculated (isolated molecules, atoms numbered as in the SMILES, hydrogens last, from a machine-learned potential, ±0.004 eV)

C#C[C@@]1(B(O)OB(O)O)CC[C@@H](N)N[C@@]1(C#C)S(N)(=O)=O:

conformer  shape                                                                                                                                                                                                                              ΔE (eV)
1          C2-C3-B4-O5 169°; C3-B4-O5-H23 -178°; C3-B4-O6-B7 -27°; B4-O6-B7-O8 128°; O6-B7-O8-H24 176°; C2 on C3 axial; B4 on C3 equatorial; N13 on C12 equatorial; C16 on C15 axial; S18 on C15 equatorial; hydrogen bond O9-H···O21 1.94 Å  0.000
2          C2-C3-B4-O5 -172°; C3-B4-O5-H23 12°; C3-B4-O6-B7 -178°; B4-O6-B7-O8 1°; O6-B7-O8-H24 -2°; C2 on C3 axial; B4 on C3 equatorial; N13 on C12 equatorial; C16 on C15 axial; S18 on C15 equatorial; hydrogen bond O8-H···O5 1.97 Å      0.158
3          C2-C3-B4-O5 2°; C3-B4-O5-H23 -4°; C3-B4-O6-B7 180°; B4-O6-B7-O8 4°; O6-B7-O8-H24 2°; C2 on C3 axial; B4 on C3 equatorial; N13 on C12 equatorial; C16 on C15 axial; S18 on C15 equatorial; hydrogen bond O8-H···O5 1.97 Å           0.161
4          C2-C3-B4-O5 173°; C3-B4-O5-H23 180°; C3-B4-O6-B7 -175°; B4-O6-B7-O8 -7°; O6-B7-O8-H24 178°; C2 on C3 axial; B4 on C3 equatorial; N13 on C12 equatorial; C16 on C15 axial; S18 on C15 equatorial; hydrogen bond O5-H···O8 1.97 Å    0.426
5          C2-C3-B4-O5 -172°; C3-B4-O5-H23 10°; C3-B4-O6-B7 47°; B4-O6-B7-O8 -18°; O6-B7-O8-H24 -18°; C2 on C3 axial; B4 on C3 equatorial; N13 on C12 equatorial; C16 on C15 axial; S18 on C15 equatorial                                     0.434

C#C[C@@]1(B(O)OB(O)O)CC[C@@H](N)N[C@]1(C#C)S(N)(=O)=O:

conformer  shape                                                                                                                                                                                                                                                           ΔE (eV)
1          C2-C3-B4-O5 146°; C3-B4-O5-H23 14°; C3-B4-O6-B7 -169°; B4-O6-B7-O8 -6°; O6-B7-O8-H24 -3°; C2 on C3 axial; B4 on C3 equatorial; N13 on C12 equatorial; C16 on C15 equatorial; S18 on C15 axial; hydrogen bond O5-H···O20 2.23 Å; hydrogen bond O8-H···O5 1.98 Å  0.000
2          C2-C3-B4-O5 118°; C3-B4-O5-H23 11°; C3-B4-O6-B7 -170°; B4-O6-B7-O8 176°; O6-B7-O8-H24 180°; C2 on C3 axial; B4 on C3 equatorial; N13 on C12 equatorial; C16 on C15 equatorial; S18 on C15 axial; hydrogen bond O9-H···O5 2.01 Å                                 0.029
3          C2-C3-B4-O5 123°; C3-B4-O5-H23 7°; C3-B4-O6-B7 -156°; B4-O6-B7-O8 -136°; O6-B7-O8-H24 -177°; C2 on C3 axial; B4 on C3 equatorial; N13 on C12 equatorial; C16 on C15 equatorial; S18 on C15 axial; hydrogen bond O9-H···O20 1.99 Å                               0.030
4          C2-C3-B4-O5 3°; C3-B4-O5-H23 -10°; C3-B4-O6-B7 170°; B4-O6-B7-O8 -178°; O6-B7-O8-H24 -180°; C2 on C3 equatorial; B4 on C3 axial; N13 on C12 axial; C16 on C15 axial; S18 on C15 equatorial; hydrogen bond O9-H···O5 1.99 Å                                      0.091
5          C2-C3-B4-O5 -13°; C3-B4-O5-H23 -5°; C3-B4-O6-B7 169°; B4-O6-B7-O8 -175°; O6-B7-O8-H24 179°; hydrogen bond O9-H···O5 2.00 Å                                                                                                                                      0.112